# Computed bond lengths and angles of CS(=O)(=O)COC(=O)/C=C/O (isolated molecules, atoms numbered as in the SMILES, hydrogens last)

bond	length (Å)
C1-S2	1.763
S2=O3	1.433
S2=O4	1.431
S2-C5	1.795
C5-O6	1.411
O6-C7	1.362
C7=O8	1.207
C7-C9	1.459
C9=C10	1.339
C10-O11	1.340

angle	value (degrees)
C1-S2-O3	108.8
C1-S2-O4	108.3
C1-S2-C5	104.9
O3-S2-O4	120.7
O3-S2-C5	104.6
O4-S2-C5	108.4
S2-C5-O6	112.7
C5-O6-C7	115.9
O6-C7-O8	123.0
O6-C7-C9	110.0
O8-C7-C9	126.9
C7-C9-C10	118.7
C9-C10-O11	126.2